Calculated proton affinity by substituent (gas phase, 298.15 K, machine-learned potential, ±1.9 kJ/mol)

substituent: molecule; product; proton affinity (kJ/mol)
- nitrooxy: CCCNC(=O)CO[N+](=O)[O-]; CCCNC(=[OH+])CO[N+](=O)[O-]; 860.8
- chloro: CCCNC(=O)CCl; CCCNC(=[OH+])CCl; 873.3
- hydroxy: CCCNC(=O)CO; CCCNC(=[OH+])CO; 898.9
- methoxycarbonyl: CCCNC(=O)CC(=O)OC; CCCNC(=[OH+])CC(=O)OC; 924.7
- amino: CCCNC(=O)CN; CCCNC(=[OH+])CN; 931.6